Bond lengths and angles (calculated, gas phase, atoms numbered as in the SMILES, hydrogens last)

CCS[C@@]1(CN)C[C@@H](OC)[C@@](N)(OC(F)(F)F)[C@@H]1C(N)=O:

| bond | length (Å) |
| --- | --- |
| C1-C2 | 1.521 |
| C2-S3 | 1.818 |
| S3-C4 | 1.831 |
| C4-C5 | 1.547 |
| C5-N6 | 1.451 |
| C4-C7 | 1.552 |
| C7-C8 | 1.533 |
| C8-O9 | 1.410 |
| O9-C10 | 1.412 |
| C8-C11 | 1.538 |
| C11-N12 | 1.416 |
| C11-O13 | 1.463 |
| O13-C14 | 1.330 |
| C14-F15 | 1.347 |
| C14-F16 | 1.323 |
| C14-F17 | 1.339 |
| C11-C18 | 1.527 |
| C18-C19 | 1.520 |
| C19-N20 | 1.356 |
| C19=O21 | 1.219 |
| C18-C4 | 1.553 |

| angle | value (degrees) |
| --- | --- |
| C1-C2-S3 | 112.6 |
| C2-S3-C4 | 104.0 |
| S3-C4-C5 | 104.2 |
| S3-C4-C7 | 114.1 |
| S3-C4-C18 | 111.7 |
| C5-C4-C7 | 111.1 |
| C5-C4-C18 | 112.1 |
| C7-C4-C18 | 103.9 |
| C4-C5-N6 | 116.6 |
| C4-C7-C8 | 107.5 |
| C7-C8-O9 | 112.5 |
| C7-C8-C11 | 102.9 |
| O9-C8-C11 | 108.5 |
| C8-O9-C10 | 112.5 |

CCS[C@@]1(CN)C[C@@H](OC)[C@](N)(OC(F)(F)F)[C@@H]1C(N)=O:

| bond | length (Å) |
| --- | --- |
| C1-C2 | 1.521 |
| C2-S3 | 1.808 |
| S3-C4 | 1.840 |
| C4-C5 | 1.527 |
| C5-N6 | 1.454 |
| C4-C7 | 1.549 |
| C7-C8 | 1.533 |
| C8-O9 | 1.406 |
| O9-C10 | 1.412 |
| C8-C11 | 1.529 |
| C11-N12 | 1.428 |
| C11-O13 | 1.448 |
| O13-C14 | 1.339 |
| C14-F15 | 1.330 |
| C14-F16 | 1.341 |
| C14-F17 | 1.330 |
| C11-C18 | 1.544 |
| C18-C19 | 1.526 |
| C19-N20 | 1.348 |
| C19=O21 | 1.220 |
| C18-C4 | 1.563 |

| angle | value (degrees) |
| --- | --- |
| C1-C2-S3 | 108.3 |
| C2-S3-C4 | 103.2 |
| S3-C4-C5 | 108.7 |
| S3-C4-C7 | 112.6 |
| S3-C4-C18 | 104.1 |
| C5-C4-C7 | 111.5 |
| C5-C4-C18 | 114.2 |
| C7-C4-C18 | 105.6 |
| C4-C5-N6 | 110.6 |
| C4-C7-C8 | 106.4 |
| C7-C8-O9 | 114.0 |
| C7-C8-C11 | 103.2 |
| O9-C8-C11 | 109.0 |
| C8-O9-C10 | 112.4 |

CCS[C@@]1(CN)C[C@H](OC)[C@@](N)(OC(F)(F)F)[C@@H]1C(N)=O:

| bond | length (Å) |
| --- | --- |
| C1-C2 | 1.521 |
| C2-S3 | 1.818 |
| S3-C4 | 1.834 |
| C4-C5 | 1.535 |
| C5-N6 | 1.458 |
| C4-C7 | 1.551 |
| C7-C8 | 1.531 |
| C8-O9 | 1.404 |
| O9-C10 | 1.412 |
| C8-C11 | 1.529 |
| C11-N12 | 1.408 |
| C11-O13 | 1.485 |
| O13-C14 | 1.326 |
| C14-F15 | 1.324 |
| C14-F16 | 1.342 |
| C14-F17 | 1.352 |
| C11-C18 | 1.530 |
| C18-C19 | 1.521 |
| C19-N20 | 1.356 |
| C19=O21 | 1.218 |
| C18-C4 | 1.559 |

| angle | value (degrees) |
| --- | --- |
| C1-C2-S3 | 113.2 |
| C2-S3-C4 | 103.2 |
| S3-C4-C5 | 104.8 |
| S3-C4-C7 | 113.7 |
| S3-C4-C18 | 110.9 |
| C5-C4-C7 | 110.8 |
| C5-C4-C18 | 112.3 |
| C7-C4-C18 | 104.6 |
| C4-C5-N6 | 110.8 |
| C4-C7-C8 | 106.6 |
| C7-C8-O9 | 114.8 |
| C7-C8-C11 | 103.6 |
| O9-C8-C11 | 109.3 |
| C8-O9-C10 | 112.3 |

CCS[C@@]1(CN)C[C@H](OC)[C@@](N)(OC(F)(F)F)[C@H]1C(N)=O:

| bond | length (Å) |
| --- | --- |
| C1-C2 | 1.521 |
| C2-S3 | 1.816 |
| S3-C4 | 1.839 |
| C4-C5 | 1.530 |
| C5-N6 | 1.457 |
| C4-C7 | 1.547 |
| C7-C8 | 1.528 |
| C8-O9 | 1.405 |
| O9-C10 | 1.412 |
| C8-C11 | 1.520 |
| C11-N12 | 1.423 |
| C11-O13 | 1.462 |
| O13-C14 | 1.328 |
| C14-F15 | 1.343 |
| C14-F16 | 1.348 |
| C14-F17 | 1.322 |
| C11-C18 | 1.538 |
| C18-C19 | 1.523 |
| C19-N20 | 1.360 |
| C19=O21 | 1.214 |
| C18-C4 | 1.571 |

| angle | value (degrees) |
| --- | --- |
| C1-C2-S3 | 114.7 |
| C2-S3-C4 | 101.7 |
| S3-C4-C5 | 110.2 |
| S3-C4-C7 | 111.1 |
| S3-C4-C18 | 110.1 |
| C5-C4-C7 | 111.1 |
| C5-C4-C18 | 108.5 |
| C7-C4-C18 | 105.8 |
| C4-C5-N6 | 110.9 |
| C4-C7-C8 | 105.6 |
| C7-C8-O9 | 114.5 |
| C7-C8-C11 | 102.7 |
| O9-C8-C11 | 109.4 |
| C8-O9-C10 | 112.5 |